## Reaction energies (computed, gas phase, 298.15 K, ±0.03 eV)

reaction: type | ΔH (eV)
- CN(C)c1ccc(Br)cc1 + hydrogen chloride, Cl = CN(C)c1ccc(Cl)cc1 + hydrogen bromide, Br: exchange of bromine for chlorine | 0.052
- CN(C)c1ccc(Br)cc1 + nitric acid, O[N+](=O)[O-] = CN(C)c1ccc(Br)c([N+](=O)[O-])c1 + water, O: nitration of the aromatic ring with nitric acid | -1.070